Isomers (calculated, isolated molecules, 298.15 K):

**C12H9ClF2O (±0.3 kcal/mol)**

| isomer | ΔH relative to the lowest isomer listed (kcal/mol) |
| --- | --- |
| C=C/C=C(/C(=O)c1ccc(Cl)cc1)C(F)F | 0.1 |
| C=C/C=C(\C(=O)c1ccc(Cl)cc1)C(F)F | 0.0 |

**C6H7F3O3S (±0.6 kcal/mol)**

| isomer | ΔH relative to the lowest isomer listed (kcal/mol) |
| --- | --- |
| C[S@](=O)C(=O)/C=C\[C@H](O)C(F)(F)F | 43.7 |
| CSCC(=O)OC(=O)CC(F)(F)F | 0.0 |
| C[S@](=O)COC(=O)/C=C/C(F)(F)F | 37.5 |
| CC(=O)OCC(=S)OCC(F)(F)F | 12.7 |
| CS[C@H]1COC(=O)[C@@H]1OC(F)(F)F | 10.0 |
| C[S@](=O)/C=C/C(=O)COC(F)(F)F | 45.5 |
| C=C(/C=C/S(C)(=O)=O)OC(F)(F)F | 41.0 |
| CSCC(=O)C(=O)COC(F)(F)F | 22.5 |
| CC(=O)CSC(=O)COC(F)(F)F | 11.3 |
| COC(=O)COC(=S)CC(F)(F)F | 14.9 |
| O=C(COC(F)(F)F)SC[C@H]1CO1 | 40.0 |
| FC(F)(F)OCC(=S)OC[C@H]1CO1 | 52.8 |

**C9H8ClNO2 (±0.6 kcal/mol)**

| isomer | ΔH relative to the lowest isomer listed (kcal/mol) |
| --- | --- |
| N#C[C@](O)(CCl)Oc1ccccc1 | 30.2 |
| C/C(=C\Cl)c1ccc([N+](=O)[O-])cc1 | 81.3 |
| O=C(CCl)/N=C/Oc1ccccc1 | 26.2 |
| O=Cc1cccc(NC(=O)CCl)c1 | 5.8 |
| O=C1N[C@H](O)[C@@H]1c1ccc(Cl)cc1 | 15.7 |
| NC(=O)c1cccc(C(=O)CCl)c1 | 0.0 |

**C10H17FN7O2PS (±0.3 kcal/mol)**

| isomer | ΔH relative to the lowest isomer listed (kcal/mol) |
| --- | --- |
| COc1nnc(N[C@H](OC)c2nc[nH]n2)n1[P@@](CF)CSC | 0.0 |
| COc1nnc(N[C@H](OC)c2nc[nH]n2)n1[P@](CF)CSC | 2.0 |